Calculated conformers (gas phase, atoms numbered as in the SMILES, hydrogens last, ±0.004 eV)

CC(=O)C/C=C/C=C/C=C\CO

{"conformer": "1", "shape": "C1-C2-C4-C5 -85°; C2-C4-C5-C6 115°; C5-C6-C7-C8 -179°; C7-C8-C9-C10 -179°; C9-C10-C11-O12 -122°", "relative_energy_ev": 0.000}
{"conformer": "2", "shape": "C1-C2-C4-C5 -168°; C2-C4-C5-C6 128°; C5-C6-C7-C8 179°; C7-C8-C9-C10 180°; C9-C10-C11-O12 -118°", "relative_energy_ev": 0.002}
{"conformer": "3", "shape": "C1-C2-C4-C5 80°; C2-C4-C5-C6 20°; C5-C6-C7-C8 -179°; C7-C8-C9-C10 -179°; C9-C10-C11-O12 -122°", "relative_energy_ev": 0.043}
{"conformer": "4", "shape": "C1-C2-C4-C5 168°; C2-C4-C5-C6 -128°; C5-C6-C7-C8 -180°; C7-C8-C9-C10 -178°; C9-C10-C11-O12 -136°", "relative_energy_ev": 0.054}
{"conformer": "5", "shape": "C1-C2-C4-C5 -166°; C2-C4-C5-C6 128°; C5-C6-C7-C8 180°; C7-C8-C9-C10 -179°; C9-C10-C11-O12 -133°", "relative_energy_ev": 0.056}

CC(=O)C/C=C/C=C\C=C/CO

{"conformer": "1", "shape": "C1-C2-C4-C5 -85°; C2-C4-C5-C6 -47°; C5-C6-C7-C8 -170°; C7-C8-C9-C10 57°; C9-C10-C11-O12 -142°; hydrogen bond O12-H···O3 2.01 Å", "relative_energy_ev": 0.000}
{"conformer": "2", "shape": "C1-C2-C4-C5 69°; C2-C4-C5-C6 108°; C5-C6-C7-C8 -179°; C7-C8-C9-C10 180°; C9-C10-C11-O12 -121°", "relative_energy_ev": 0.013}
{"conformer": "3", "shape": "C1-C2-C4-C5 -169°; C2-C4-C5-C6 129°; C5-C6-C7-C8 180°; C7-C8-C9-C10 178°; C9-C10-C11-O12 62°", "relative_energy_ev": 0.032}
{"conformer": "4", "shape": "C1-C2-C4-C5 164°; C2-C4-C5-C6 -129°; C5-C6-C7-C8 -180°; C7-C8-C9-C10 -179°; C9-C10-C11-O12 -100°", "relative_energy_ev": 0.046}
{"conformer": "5", "shape": "C1-C2-C4-C5 -49°; C2-C4-C5-C6 -107°; C5-C6-C7-C8 -179°; C7-C8-C9-C10 -179°; C9-C10-C11-O12 -149°", "relative_energy_ev": 0.053}